Reaction enthalpies from bond strengths, computed (gas phase, 298.15 K, bond dissociation enthalpies in kcal/mol, ±0.5 kcal/mol)

CCCCCCCSC + ClCl -> CSCCCCCCCCl + Cl: ΔH -29.3 kcal/mol
  broken: C-H in CCCCCCCSC 100.9, Cl-Cl in ClCl 57.8
  formed: C-Cl in CSCCCCCCCCl 85.0, H-Cl in Cl 103.0

CS(=O)CCCl + C -> CCS(C)=O + CCl: ΔH 3.0 kcal/mol
  broken: C-C in CS(=O)CCCl 87.7, C-H in C 104.7
  formed: C-C in CCS(C)=O 90.3, C-H in CCl 99.1